# Deprotonation enthalpies (calculated, isolated molecules, 298.15 K, ±2 kJ/mol)

## CC(=O)Cc1ncccc1O

| ion formed | atom | deprotonation enthalpy (kJ/mol) |
| --- | --- | --- |
| CC(=O)[CH-]c1ncccc1O | C | 1409 |
| CC(=O)Cc1ncccc1[O-] | O | 1417 |

## CC(=O)Nc1cccnc1 (3-acetamidopyridine)

| ion formed | atom | deprotonation enthalpy (kJ/mol) |
| --- | --- | --- |
| CC(=O)[N-]c1cccnc1 | N | 1438 |
| [CH2-]C(=O)Nc1cccnc1 | C | 1520 |

## CC(=O)Nc1cccnc1-c1ccc(Cl)cc1

| ion formed | atom | deprotonation enthalpy (kJ/mol) |
| --- | --- | --- |
| CC(=O)[N-]c1cccnc1-c1ccc(Cl)cc1 | N | 1418 |
| [CH2-]C(=O)Nc1cccnc1-c1ccc(Cl)cc1 | C | 1507 |

## CC(=O)Nc1cccnc1C#N

| ion formed | atom | deprotonation enthalpy (kJ/mol) |
| --- | --- | --- |
| CC(=O)[N-]c1cccnc1C#N | N | 1404 |
| [CH2-]C(=O)Nc1cccnc1C#N | C | 1486 |

## CC(=O)Nc1cccnc1F

| ion formed | atom | deprotonation enthalpy (kJ/mol) |
| --- | --- | --- |
| CC(=O)[N-]c1cccnc1F | N | 1435 |
| [CH2-]C(=O)Nc1cccnc1F | C | 1511 |

## CC(=O)Nc1cccnc1N

| ion formed | atom | deprotonation enthalpy (kJ/mol) |
| --- | --- | --- |
| CC(=O)[N-]c1cccnc1N | N | 1431 |
| CC(=O)Nc1cccnc1[NH-] | N | 1458 |
| [CH2-]C(=O)Nc1cccnc1N | C | 1514 |

## CC(=O)Nc1cccnc1N[N+](=O)[O-]

| ion formed | atom | deprotonation enthalpy (kJ/mol) |
| --- | --- | --- |
| CC(=O)Nc1cccnc1[N-][N+](=O)[O-] | N | 1362 |
| CC(=O)[N-]c1cccnc1N[N+](=O)[O-] | N | 1391 |
| [CH2-]C(=O)Nc1cccnc1N[N+](=O)[O-] | C | 1476 |

## CC(=O)Nc1cccnc1OC(C)=O

| ion formed | atom | deprotonation enthalpy (kJ/mol) |
| --- | --- | --- |
| CC(=O)[N-]c1cccnc1OC(C)=O | N | 1423 |
| [CH2-]C(=O)Oc1ncccc1NC(C)=O | C | 1469 |
| [CH2-]C(=O)Nc1cccnc1OC(C)=O | C | 1506 |

## CC(=O)Nc1cccnc1OO

| ion formed | atom | deprotonation enthalpy (kJ/mol) |
| --- | --- | --- |
| CC(=O)[N-]c1cccnc1OO | N | 1428 |
| CC(=O)Nc1cccnc1O[O-] | O | 1486 |
| [CH2-]C(=O)Nc1cccnc1OO | C | 1509 |

## CC(=O)Nc1cccnc1OS(=O)(=O)O

| ion formed | atom | deprotonation enthalpy (kJ/mol) |
| --- | --- | --- |
| CC(=O)Nc1cccnc1OS(=O)(=O)[O-] | O | 1270 |
| CC(=O)[N-]c1cccnc1OS(=O)(=O)O | N | 1396 |

## CC(=O)Nc1cccnc1O[N+](=O)[O-]

| ion formed | atom | deprotonation enthalpy (kJ/mol) |
| --- | --- | --- |
| CC(=O)[N-]c1cccnc1O[N+](=O)[O-] | N | 1404 |
| [CH2-]C(=O)Nc1cccnc1O[N+](=O)[O-] | C | 1492 |

## CC(=O)Nc1cccnc1S

| ion formed | atom | deprotonation enthalpy (kJ/mol) |
| --- | --- | --- |
| CC(=O)Nc1cccnc1[S-] | S | 1361 |
| CC(=O)[N-]c1cccnc1S | N | 1420 |
| [CH2-]C(=O)Nc1cccnc1S | C | 1514 |